## Calculated electron affinities of radicals (gas phase, 298.15 K, ±2 kJ/mol)

{"radical": "NC(=O)c1cc(C=O)nc(C[O])n1", "anion": "NC(=O)c1cc(C=O)nc(C[O-])n1", "electron_affinity_kj_per_mol": 252}
{"radical": "N#Cc1nc([S])cc(-c2ccccc2)n1", "anion": "N#Cc1nc([S-])cc(-c2ccccc2)n1", "electron_affinity_kj_per_mol": 352}
{"radical": "N#Cc1cc(C(F)(F)F)nc([S])n1", "anion": "N#Cc1cc(C(F)(F)F)nc([S-])n1", "electron_affinity_kj_per_mol": 353}
{"radical": "[NH]C(=O)c1cc(C=O)nc(CO)n1", "anion": "[NH-]C(=O)c1cc(C=O)nc(CO)n1", "electron_affinity_kj_per_mol": 355}
{"radical": "[NH]C(=O)c1cc(C(=O)O)nc(C(F)(F)F)n1", "anion": "[NH-]C(=O)c1cc(C(=O)O)nc(C(F)(F)F)n1", "electron_affinity_kj_per_mol": 376}
{"radical": "N#Cc1cc(CN)nc(C([O])=O)n1", "anion": "N#Cc1cc(CN)nc(C(=O)[O-])n1", "electron_affinity_kj_per_mol": 392}
{"radical": "NC(=O)c1cc(C([O])=O)nc(C(F)(F)F)n1", "anion": "NC(=O)c1cc(C(=O)[O-])nc(C(F)(F)F)n1", "electron_affinity_kj_per_mol": 414}
{"radical": "N#Cc1nc([O])cc(Cl)n1", "anion": "N#Cc1nc([O-])cc(Cl)n1", "electron_affinity_kj_per_mol": 431}
{"radical": "N#Cc1cc(C([O])=O)nc(C#N)n1", "anion": "N#Cc1cc(C(=O)[O-])nc(C#N)n1", "electron_affinity_kj_per_mol": 458}